**Bonds broken and formed, computed (isolated molecules, 298.15 K, bond dissociation enthalpies in kcal/mol, machine-learned potential, ±0.6 kcal/mol)**

CC(=O)CC(=O)NC[N+](=O)[O-] + OO -> CO + O=C(O)CC(=O)NC[N+](=O)[O-]: ΔH -65.3 kcal/mol
  broken: C-C in CC(=O)CC(=O)NC[N+](=O)[O-] 87.4, O-O in OO 50.1
  formed: C-O in CO 91.8, C-O in O=C(O)CC(=O)NC[N+](=O)[O-] 111.0